**Reaction thermochemistry, computed (isolated molecules, 298.15 K, ±0.03 eV)**

reaction: type; heat of reaction (eV); Gibbs energy of reaction (eV)
N#Cc1[nH]nc(S)c1[N+](=O)[O-] + O (water) → N#Cc1cc(S)n[nH]1 + O[N+](=O)[O-] (nitric acid): reverse of the nitration of the aromatic ring with nitric acid; 0.993; 0.913